**Geometry, computed (gas phase, Å, at the energy minimum)**

24
C7H14N2O
H -0.903 -2.896 2.575
O 1.790 -1.165 1.867
H 0.768 -3.267 3.051
H -1.191 -1.417 0.912
N -0.225 -1.148 0.848
H 1.491 2.079 -1.029
H 0.705 0.512 -2.775
H 0.767 1.362 1.209
H 0.341 3.258 -0.386
H -0.978 0.627 -3.307
C 0.086 1.253 0.366
H -0.932 1.454 0.709
C -0.704 -0.336 -1.400
C -0.325 0.708 -2.439
H -0.586 -1.340 -1.811
C 0.054 -2.470 2.868
H 1.201 -0.395 -0.412
H -0.293 2.737 -2.574
C 0.161 -0.178 -0.159
N -0.470 2.039 -1.865
H -1.755 -0.197 -1.130
H -0.072 -1.914 3.795
C 0.630 -1.540 1.827
C 0.440 2.233 -0.741
SMILES: CC(=O)NC1CCNCC1

11
C2H4BFO3
H -1.057 -1.414 -0.577
O 1.660 -0.072 -1.475
C 0.223 0.622 0.454
C -1.026 0.324 1.207
B 0.520 -0.329 -0.783
H 1.054 0.596 1.162
O -1.831 -0.529 1.007
O -0.289 -1.346 -1.157
H 0.176 1.664 0.131
F -1.208 1.167 2.237
H 1.779 -0.683 -2.206
SMILES: O=C(F)CB(O)O